## Calculated conformers of C=C(CO/C=C\c1cccs1)N(C)C (gas phase, atoms numbered as in the SMILES, hydrogens last, machine-learned potential, ±0.4 kJ/mol)

{"conformer": "1", "shape": "C1-C2-C3-O4 -109°; C2-C3-O4-C5 66°; C3-O4-C5-C6 -163°; C5-C6-C7-C8 -9°; C1-C2-N12-C13 7°", "energy_above_the_lowest_kj_per_mol": 0.00}
{"conformer": "2", "shape": "C1-C2-C3-O4 109°; C2-C3-O4-C5 -67°; C3-O4-C5-C6 168°; C5-C6-C7-C8 4°; C1-C2-N12-C13 -7°", "energy_above_the_lowest_kj_per_mol": 0.01}
{"conformer": "3", "shape": "C1-C2-C3-O4 102°; C2-C3-O4-C5 176°; C3-O4-C5-C6 -177°; C5-C6-C7-C8 180°; C1-C2-N12-C13 -143°", "energy_above_the_lowest_kj_per_mol": 0.49}
{"conformer": "4", "shape": "C1-C2-C3-O4 -102°; C2-C3-O4-C5 -168°; C3-O4-C5-C6 175°; C5-C6-C7-C8 -178°; C1-C2-N12-C13 144°", "energy_above_the_lowest_kj_per_mol": 0.53}
{"conformer": "5", "shape": "C1-C2-C3-O4 101°; C2-C3-O4-C5 175°; C3-O4-C5-C6 -176°; C5-C6-C7-C8 -3°; C1-C2-N12-C13 -5°", "energy_above_the_lowest_kj_per_mol": 3.59}